**Bridge cut from calcium oxide, Ca31O31, heated, 1.5 ps at each temperature, calculated**

| temperature (K) | bonds left from before heating | pieces | outcome |
| --- | --- | --- | --- |
| 300 | 98% | 1 | holds its shape |
| 700 | 95% | 1 | holds its shape |
| 1100 | 92% | 1 | bends but holds |
| 1600 | 93% | 1 | bends but holds |
| 2200 | 93% | 1 | bends but holds |

* * *

**Cactus cut from gold, Au38**

Root-mean-square spreads of the atoms along three axes (Å): as cut 4.4 × 2.8 × 1.4, relaxed 2.9 × 2.5 × 1.8

Energy released: 18.5 eV, error not measured

* * *

**Ring cut from potassium bromide, K23Br23**

Root-mean-square spreads of the atoms along three axes (Å): as cut 7.1 × 6.3 × 1.6, relaxed 7.3 × 3.1 × 2.0

Energy released: 10.3 eV, ±2%

* * *

**Tree cut from cubic boron nitride, B9H24N9, heated, 1.5 ps at each temperature**

| temperature (K) | bonds left from before heating | pieces | outcome |
| --- | --- | --- | --- |
| 300 | 100% | 1 | holds its shape |
| 700 | 100% | 1 | holds its shape |
| 1100 | 100% | 1 | holds its shape |
| 1600 | 100% | 1 | holds its shape |
| 2200 | 83% | 3 | loses a piece |

Pieces at the end of 2200 K: B7H16N7, BH5N2 and BH3

Relaxed (Å):
B (-1.91, 1.79, 3.53); N (-0.80, -1.09, 4.40); N (-0.88, 0.89, 2.72); N (-0.60, 1.09, 6.51); N (-1.03, 2.64, 4.53); B (0.07, -1.92, 5.36); B (-0.06, -0.09, 3.66); B (-0.03, -0.10, 7.22); B (0.13, 1.71, 1.95); B (0.07, 1.87, 5.40); N (0.95, -0.93, 2.68); N (0.91, -0.89, 6.29); N (0.95, 0.85, 0.94); N (0.89, 0.92, 4.47); B (1.89, -0.13, 1.76); B (1.85, 0.04, 5.46); B (1.65, 1.71, 3.48); N (2.68, 0.84, 2.71); H (-2.49, 2.52, 2.77); H (-2.65, 1.08, 4.17); H (-1.69, -0.80, 4.78); H (-1.47, 0.32, 2.10); H (-1.35, 1.53, 7.01); H (-1.65, 3.13, 5.16); H (-0.55, 3.37, 4.02); H (0.92, -2.56, 4.73); H (-0.58, -2.65, 6.06); H (0.60, 0.42, 8.16); H (-0.91, -0.76, 7.74); H (-0.08, 2.84, 1.64); H (0.79, 2.71, 5.89); H (0.35, -1.58, 2.18); H (1.44, -1.53, 3.35); H (1.51, -1.46, 6.87); H (0.34, 0.31, 0.32); H (1.49, 1.44, 0.32); H (2.60, -0.78, 1.04); H (2.48, 0.81, 6.14); H (2.60, -0.65, 4.78); H (1.92, 2.87, 3.62); H (3.15, 0.28, 3.42); H (3.38, 1.39, 2.23)